## Calculated electron affinities of radicals (gas phase, 298.15 K, ±3 kJ/mol)

radical: anion | electron affinity (kJ/mol)
C[Si](C)(CC[N]C1CNC2NCCC12)c1oc(NCNN)cc1F: C[Si](C)(CC[N-]C1CNC2NCCC12)c1oc(NCNN)cc1F | 104
C[Si](C)(CCNC1C[N]C2NCCC12)c1oc(NCNN)cc1F: C[Si](C)(CCNC1C[N-]C2NCCC12)c1oc(NCNN)cc1F | 135
C[Si](C)(CCNC1CNC2NCCC12)c1oc([N]CNN)cc1F: C[Si](C)(CCNC1CNC2NCCC12)c1oc([N-]CNN)cc1F | 192
CCc1ccc2c(c1)[N]C(Br)=N2: CCc1ccc2nc(Br)[n-]c2c1 | 332
O=C(O)N1CC([N+](=O)[O-])[CH]C1=O: O=C(O)N1CC([N+](=O)[O-])[CH-]C1=O | 333
[O]C(=O)N1CC([N+](=O)[O-])CC1=O: O=C([O-])N1CC([N+](=O)[O-])CC1=O | 409